## Geometry (calculated, isolated molecules, Å, at the energy minimum)

21
C7H9N2O2P
N -1.872 -0.308 -2.897
C 2.104 0.348 1.809
C -0.833 0.142 -0.706
C -0.235 -0.329 0.462
C 0.365 2.383 0.986
P 0.311 0.757 1.828
H -0.642 2.752 0.804
H -0.466 -3.625 -0.326
H 2.613 1.001 2.516
H 2.255 -0.679 2.136
N -1.124 -2.103 -1.541
H -0.981 1.189 -0.910
C -0.560 -2.552 -0.414
H 2.540 0.479 0.819
C -0.115 -1.716 0.600
O -2.164 -1.122 -3.746
H 0.856 3.086 1.659
H 0.316 -2.149 1.492
O -2.045 0.902 -2.978
H 0.916 2.348 0.046
C -1.240 -0.800 -1.638

Structure: CP(C)c1ccnc([N+](=O)[O-])c1